Bond strengths of O=CC1NCCCCN1 (computed, isolated molecules, 298.15 K, machine-learned potential, ±0.5 kcal/mol)

bond	radicals formed	bond dissociation enthalpy (kcal/mol)
C-C	[CH]=O + [CH]1NCCCCN1	75.2
C-H	O=[C]C1NCCCCN1 + [H]	92.2
C-H	O=C[C]1NCCCCN1 + [H]	65.6
N-H	O=CC1[N]CCCCN1 + [H]	93.8
C-H	O=CC1N[CH]CCCN1 + [H]	89.4
C-H	O=CC1NC[CH]CCN1 + [H]	95.7